Distorted molecules, calculated positions (bohr) and forces (hartree/bohr, ±0.00018). Atoms in the order of the SMILES, hydrogens last

# C=C[C@@H](CC#N)O/C=C/C(N)=O

Energy above the relaxed shape: 0.2448 hartree

22
positions, forces
C 1.564 0.843 3.880 0.0441 -0.0561 0.1655
C 2.054 1.532 1.681 0.0328 0.0519 -0.1033
C -0.137 2.353 -0.033 0.0273 -0.0440 -0.0126
C -0.392 5.113 -0.024 0.0362 0.0511 -0.1055
C -1.025 6.341 2.247 0.0872 -0.1025 -0.1569
N -2.012 7.248 3.772 -0.1068 0.1103 0.1880
O 0.429 1.460 -2.480 0.0226 0.0359 -0.0604
C 0.194 -1.132 -3.255 0.0519 0.1907 -0.1294
C -0.639 -2.313 -1.473 -0.0604 -0.2346 0.1328
C -0.638 -5.391 -2.532 -0.0403 -0.0321 0.0243
N -1.323 -7.403 -0.930 0.0062 0.2602 0.1268
O -0.441 -6.074 -4.679 0.0192 0.0305 -0.0383
H 3.360 0.493 5.289 -0.0475 0.0068 -0.0344
H -0.203 0.374 4.860 0.0026 0.0087 -0.0149
H 4.232 1.916 1.058 -0.0631 -0.0086 0.0081
H -2.006 1.646 0.201 -0.0136 -0.0162 0.0318
H 1.665 5.852 -0.719 -0.0513 -0.0089 0.0112
H -2.002 5.741 -1.622 0.0471 -0.0152 0.0414
H 0.557 -0.995 -5.634 -0.0106 -0.0256 0.0829
H -1.033 -2.114 0.757 0.0141 0.0039 -0.0678
H -1.302 -9.029 -1.294 0.0079 -0.1577 -0.0397
H -1.280 -6.594 0.996 -0.0056 -0.0483 -0.0494

# O=[N+]([O-])c1ccc([C@@H]2C=C(C(F)(F)F)C2)cc1

Energy above the relaxed shape: 0.0613 hartree

25
positions, forces
O 9.328 0.037 -2.004 0.0142 0.0096 0.0440
N 7.694 0.118 -3.548 -0.0040 -0.0293 -0.0592
O 8.210 -0.120 -5.838 -0.0192 0.0116 0.0126
C 4.964 0.057 -2.822 0.0598 0.0071 0.0250
C 4.456 0.102 -0.282 -0.0553 0.0163 0.0158
C 1.846 0.287 0.488 0.0900 -0.0236 -0.0993
C 0.101 0.035 -1.403 -0.0794 0.0186 0.0154
C -2.760 0.227 -0.605 0.0580 -0.0304 0.0143
C -3.363 1.842 1.565 0.0089 0.1356 -0.0246
C -4.174 0.184 3.151 -0.0075 -0.0612 0.0014
C -5.333 0.148 5.712 0.0062 0.0116 -0.0545
F -5.717 2.501 6.435 0.0116 0.0143 0.0255
F -7.603 -0.852 5.600 -0.0172 -0.0222 0.0071
F -3.860 -1.186 7.196 0.0003 -0.0003 0.0269
C -3.540 -1.937 1.200 -0.0213 -0.0391 0.0240
C 0.614 -0.115 -3.923 0.0556 0.0178 -0.0212
C 3.252 0.020 -4.636 -0.0791 -0.0172 -0.0671
H 5.943 0.288 1.021 0.0158 -0.0020 0.0142
H 1.440 0.243 2.293 -0.0245 0.0046 0.0892
H -3.912 0.387 -2.208 -0.0176 0.0045 -0.0217
H -3.292 4.084 1.607 -0.0010 -0.0499 0.0040
H -5.212 -3.069 0.532 0.0160 0.0099 0.0079
H -2.036 -3.286 1.899 -0.0138 0.0163 -0.0136
H -0.791 0.126 -5.398 -0.0007 -0.0086 0.0057
H 3.662 -0.108 -6.713 0.0041 0.0058 0.0284

# FC(F)(F)O/C=C/C=C/Cc1ccccc1

Energy above the relaxed shape: 0.0170 hartree

27
positions, forces
F 5.618 2.398 -7.682 -0.0180 0.0063 -0.0040
C 3.247 2.566 -8.664 0.0306 -0.0114 -0.0449
F 3.455 2.241 -11.219 0.0023 0.0089 0.0243
F 2.383 4.856 -8.256 -0.0010 0.0052 0.0071
O 1.773 0.713 -7.905 -0.0148 -0.0112 0.0142
C 1.290 0.622 -5.325 0.0211 0.0282 0.0040
C -0.199 -1.131 -4.374 0.0006 0.0031 0.0312
C -0.691 -1.226 -1.610 -0.0199 -0.0317 -0.0389
C -2.198 -3.047 -0.666 0.0069 0.0134 0.0079
C -2.911 -3.351 2.047 0.0479 -0.0025 0.0266
C -1.640 -1.326 3.772 0.0161 -0.0575 -0.0117
C -2.847 0.871 4.288 -0.0128 0.0395 0.0066
C -1.670 2.754 5.763 -0.0028 -0.0196 -0.0097
C 0.700 2.302 6.802 -0.0162 0.0274 0.0016
C 1.900 0.076 6.329 -0.0049 -0.0399 -0.0152
C 0.768 -1.829 4.824 -0.0177 0.0473 0.0094
H 2.285 2.116 -4.228 -0.0117 -0.0156 -0.0073
H -1.001 -2.501 -5.608 -0.0071 -0.0092 -0.0055
H 0.110 0.186 -0.483 0.0110 0.0180 0.0168
H -3.001 -4.434 -1.889 -0.0030 -0.0066 -0.0114
H -4.882 -3.189 2.314 -0.0250 -0.0024 0.0000
H -2.287 -5.311 2.720 -0.0107 0.0252 -0.0085
H -4.728 1.229 3.491 0.0085 -0.0013 0.0035
H -2.614 4.508 6.041 -0.0052 0.0098 0.0043
H 1.537 3.766 7.968 0.0021 -0.0037 -0.0011
H 3.669 -0.326 7.179 0.0150 -0.0013 0.0056
H 1.715 -3.549 4.513 0.0086 -0.0183 -0.0049

# N[C@@H](CC1CC1)C(=O)O

Energy above the relaxed shape: 0.1501 hartree

20
positions, forces
N 1.232 1.208 -3.245 -0.0732 -0.1077 0.0602
C 1.918 -1.007 -1.194 0.0674 0.0407 -0.1224
C 0.102 -1.180 0.740 -0.0659 -0.0805 -0.0046
C -0.163 0.883 2.453 -0.1529 0.0135 0.0031
C -2.617 0.859 4.171 0.0301 0.0308 -0.0680
C -2.242 3.060 1.982 -0.0130 -0.2418 -0.0130
C 2.021 -3.431 -2.882 -0.1020 0.2064 -0.0499
O 3.147 -5.011 -2.176 0.1276 -0.2120 0.0783
O 0.941 -3.278 -5.133 -0.0216 0.0393 -0.0297
H 2.585 2.010 -3.981 0.0887 0.0464 -0.0347
H 0.367 2.265 -2.044 -0.0266 0.0460 0.0166
H 3.946 -0.577 -0.732 -0.0209 -0.0095 0.0088
H -1.789 -1.736 -0.379 0.0300 0.0182 0.0291
H 0.511 -3.046 1.755 -0.0030 0.0246 -0.0073
H 1.324 1.795 2.998 0.0932 0.0385 0.0467
H -2.281 1.860 5.866 -0.0100 -0.0095 0.0251
H -4.148 -0.586 3.709 0.0282 0.0244 0.0160
H -1.875 4.655 2.540 0.0360 0.1698 0.0554
H -3.412 2.574 0.498 -0.0219 0.0073 -0.0318
H 0.473 -1.379 -5.470 0.0098 -0.0450 0.0220